# Calculated geometry of N[C@H]1CNC[C@H]1OC(=O)[C@]1(N)C[C@@H]1Cl, C8H14ClN3O2 (isolated molecules, Å, at the energy minimum)

28
N[C@H]1CNC[C@H]1OC(=O)[C@]1(N)C[C@@H]1Cl
C 3.105 0.782 0.141
H 0.767 -0.632 1.788
C 1.335 1.450 1.450
H -2.422 -2.114 -2.063
Cl -2.909 0.985 1.608
H -2.790 -2.691 -0.589
O -0.560 -2.048 0.371
H 0.958 1.675 2.445
C 0.951 0.056 0.968
N -2.900 -1.890 -1.199
H 3.210 2.305 1.537
C -3.285 0.167 0.109
C -0.953 -0.954 0.042
C -2.296 -0.745 -0.588
C 2.168 -0.423 0.108
H 4.152 0.497 0.076
O -0.262 0.175 0.207
N 2.791 1.393 1.426
H 2.633 -1.253 0.637
H 1.392 -0.152 -1.757
H -1.909 1.369 -1.107
H -3.279 0.587 -2.055
N 1.913 -0.855 -1.249
H 0.919 2.181 0.743
H 2.867 1.435 -0.712
H -4.300 -0.195 0.087
C -2.661 0.599 -1.171
H 1.363 -1.704 -1.251

Rotational constants (GHz): 1.015, 0.410, 0.330